## Bond dissociation enthalpy by substituent (calculated, gas phase, 298.15 K, ±2 kJ/mol)

substituent: molecule; product; bond dissociation enthalpy (kJ/mol)
cyclopropyl: O=C(NCBr)OCC1CC1; O=[C]OCC1CC1 + [NH]CBr; 422.3
ethyl: CCCOC(=O)NCBr; CCCO[C]=O + [NH]CBr; 423.0
benzyl: O=C(NCBr)OCCc1ccccc1; O=[C]OCCc1ccccc1 + [NH]CBr; 424.7
H: COC(=O)NCBr; CO[C]=O + [NH]CBr; 426.9
formyl: O=CCOC(=O)NCBr; O=[C]OCC=O + [NH]CBr; 428.7
carbamoyl: NC(=O)COC(=O)NCBr; NC(=O)CO[C]=O + [NH]CBr; 429.7
mercapto: O=C(NCBr)OCS; O=[C]OCS + [NH]CBr; 430.4
acetamido: CC(=O)NCOC(=O)NCBr; CC(=O)NCO[C]=O + [NH]CBr; 432.0
carboxy: O=C(O)COC(=O)NCBr; O=[C]OCC(=O)O + [NH]CBr; 433.6
cyano: N#CCOC(=O)NCBr; N#CCO[C]=O + [NH]CBr; 433.7
methylsulfonyl: CS(=O)(=O)COC(=O)NCBr; CS(=O)(=O)CO[C]=O + [NH]CBr; 435.2
nitro: O=C(NCBr)OC[N+](=O)[O-]; O=[C]OC[N+](=O)[O-] + [NH]CBr; 441.3